A distorted molecule, calculated positions (bohr) and forces (hartree/bohr, ±0.00018). Atoms in the order of the SMILES, hydrogens last

C=CO[C@@H](/C=C/C#CC)COC:

Energy above the relaxed shape: 0.3841 hartree

{"atoms": ["C", "C", "O", "C", "C", "C", "C", "C", "C", "C", "O", "C", "H", "H", "H", "H", "H", "H", "H", "H", "H", "H", "H", "H", "H", "H"],
 "positions": [[3.67, -2.353, 3.32], [2.645, -0.322, 4.422], [1.213, 1.223, 3.049], [1.859, 1.278, 0.309], [0.014, -0.879, -1.202], [-2.085, -1.741, 0.185], [-3.596, -4.133, -0.976], [-4.589, -5.743, -1.638], [-6.101, -7.259, -2.806], [1.031, 3.985, -0.964], [2.887, 5.702, -0.262], [2.564, 7.938, -0.952], [4.818, -3.549, 5.162], [4.185, -3.04, 1.716], [1.921, 0.283, 6.226], [3.633, 0.713, -0.401], [0.513, -1.277, -2.765], [-2.166, -1.625, 2.308], [-8.315, -7.466, -1.736], [-5.337, -9.001, -3.277], [-7.25, -6.723, -4.813], [-0.737, 4.288, -0.057], [0.954, 3.526, -2.73], [2.548, 8.246, -2.588], [4.413, 8.892, -0.107], [0.962, 8.615, -0.033]],
 "forces": [[0.0385, -0.0106, 0.2154], [-0.0316, -0.0159, -0.0329], [0.0123, 0.0501, -0.0867], [-0.103, -0.0055, -0.0291], [-0.0866, 0.0851, 0.2909], [0.0262, -0.0688, -0.0468], [0.2659, 0.4208, 0.1911], [-0.1436, -0.2314, -0.0993], [-0.2113, -0.0809, -0.0894], [0.0388, -0.0488, 0.1454], [0.0264, -0.1739, 0.0324], [0.0571, 0.105, 0.2212], [-0.0342, 0.0298, -0.0592], [0.0197, -0.0269, -0.1051], [0.0273, -0.0239, 0.0239], [0.0337, 0.0012, 0.0166], [0.0563, -0.056, -0.2109], [-0.0036, 0.0103, -0.0306], [0.069, -0.0053, -0.0179], [0.0062, -0.0408, -0.0014], [0.0456, 0.0033, 0.0461], [-0.0207, 0.0145, 0.0006], [-0.0077, -0.012, -0.1153], [-0.0058, 0.0458, -0.2538], [-0.0413, 0.001, -0.0188], [-0.0335, 0.0339, 0.0138]]}